Interaction energies, calculated (isolated molecules, molecules kept rigid in the shapes that they have in contact, zero with the same shapes far apart, from a machine-learned potential, ±0.1 kcal/mol)

COCC(=O)Cl and dimethyl ether (COC), Cl···O

distance (Å)	interaction energy (kcal/mol)
2.97	-4.0
3.17	-5.7
3.37	-6.1
3.57	-5.9
3.77	-5.4
4.07	-4.5
4.37	-3.7
4.87	-2.6
5.37	-1.9
6.37	-1.0
7.37	-0.5
9.37	-0.2

CC([SiH3])=S and ethylene oxide (C1CO1), Si···O

distance (Å)	interaction energy (kcal/mol)
2.51	-3.7
2.71	-5.9
2.91	-6.5
3.11	-6.2
3.31	-5.5
3.61	-4.4
3.91	-3.4
4.41	-2.2
4.91	-1.4
5.91	-0.6
6.91	-0.3
8.91	-0.1